# Reaction enthalpies from bond strengths (computed, gas phase, 298.15 K, bond dissociation enthalpies in kJ/mol, from a machine-learned potential, ±3 kJ/mol)

COc1cccc(S(C)(=O)=O)c1F + ClCl (chlorine) -> CS(=O)(=O)c1cccc(OCCl)c1F + Cl (hydrogen chloride): ΔH -122.9 kJ/mol
  broken: C-H in COc1cccc(S(C)(=O)=O)c1F 412.0, Cl-Cl in ClCl (chlorine) 242.0
  formed: C-Cl in CS(=O)(=O)c1cccc(OCCl)c1F 345.8, H-Cl in Cl (hydrogen chloride) 431.1